Bond dissociation enthalpy by substituent (computed, gas phase, 298.15 K, machine-learned potential, ±0.5 kcal/mol)

| substituent | molecule | product | bond dissociation enthalpy (kcal/mol) |
| --- | --- | --- | --- |
| formyl | NC(=O)COCC=O | NC(=O)CO[CH]C=O + [H] | 84.1 |
| phenyl | NC(=O)COCc1ccccc1 | NC(=O)CO[CH]c1ccccc1 + [H] | 84.3 |
| carboxy | NC(=O)COCC(=O)O | NC(=O)CO[CH]C(=O)O + [H] | 88.5 |
| methoxycarbonyl | COC(=O)COCC(N)=O | COC(=O)[CH]OCC(N)=O + [H] | 89.0 |
| dimethylamino | CN(C)COCC(N)=O | CN(C)[CH]OCC(N)=O + [H] | 94.0 |
| cyclopropyl | NC(=O)COCC1CC1 | NC(=O)CO[CH]C1CC1 + [H] | 94.6 |
| methylsulfonyl | CS(=O)(=O)COCC(N)=O | CS(=O)(=O)[CH]OCC(N)=O + [H] | 94.7 |
| hydroxymethyl | NC(=O)COCCO | NC(=O)CO[CH]CO + [H] | 95.1 |
| benzyl | NC(=O)COCCc1ccccc1 | NC(=O)CO[CH]Cc1ccccc1 + [H] | 95.7 |
| methyl | CCOCC(N)=O | C[CH]OCC(N)=O + [H] | 95.8 |
| tert-butyl | CC(C)(C)COCC(N)=O | CC(C)(C)[CH]OCC(N)=O + [H] | 96.7 |
| bromo | NC(=O)COCBr | NC(=O)CO[CH]Br + [H] | 97.5 |

| substituent | molecule | product | bond dissociation enthalpy (kcal/mol) |
| --- | --- | --- | --- |
| vinyl | C=CCNC(=O)CSC | C=C[CH]NC(=O)CSC + [H] | 78.9 |
| 4-cyanophenyl | CSCC(=O)NCc1ccc(C#N)cc1 | CSCC(=O)N[CH]c1ccc(C#N)cc1 + [H] | 81.4 |
| carboxy | CSCC(=O)NCC(=O)O | CSCC(=O)N[CH]C(=O)O + [H] | 84.6 |
| methoxycarbonyl | COC(=O)CNC(=O)CSC | COC(=O)[CH]NC(=O)CSC + [H] | 85.0 |
| cyano | CSCC(=O)NCC#N | CSCC(=O)N[CH]C#N + [H] | 85.1 |
| nitro | CSCC(=O)NC[N+](=O)[O-] | CSCC(=O)N[CH][N+](=O)[O-] + [H] | 89.6 |
| methylthio | CSCNC(=O)CSC | CS[CH]NC(=O)CSC + [H] | 91.9 |
| H | CNC(=O)CSC | [CH2]NC(=O)CSC + [H] | 93.5 |
| hydroxymethyl | CSCC(=O)NCCO | CSCC(=O)N[CH]CO + [H] | 93.8 |
| tert-butyl | CSCC(=O)NCC(C)(C)C | CSCC(=O)N[CH]C(C)(C)C + [H] | 94.4 |
| acetoxy | CSCC(=O)NCOC(C)=O | CSCC(=O)N[CH]OC(C)=O + [H] | 96.8 |
| fluoro | CSCC(=O)NCF | CSCC(=O)N[CH]F + [H] | 99.2 |

| substituent | molecule | product | bond dissociation enthalpy (kcal/mol) |
| --- | --- | --- | --- |
| acetamido | COC(=O)C1CCN(NC(C)=O)C1 | COC(=O)C1[CH]CN(NC(C)=O)C1 + [H] | 98.1 |
| cyclopropyl | COC(=O)C1CCN(C2CC2)C1 | COC(=O)C1[CH]CN(C2CC2)C1 + [H] | 98.6 |
| benzyl | COC(=O)C1CCN(Cc2ccccc2)C1 | COC(=O)C1[CH]CN(Cc2ccccc2)C1 + [H] | 98.7 |
| amino | COC(=O)C1CCN(N)C1 | COC(=O)C1[CH]CN(N)C1 + [H] | 98.7 |
| hydroxy | COC(=O)C1CCN(O)C1 | COC(=O)C1[CH]CN(O)C1 + [H] | 98.8 |
| fluoro | COC(=O)C1CCN(F)C1 | COC(=O)C1[CH]CN(F)C1 + [H] | 98.9 |
| phenyl | COC(=O)C1CCN(c2ccccc2)C1 | COC(=O)C1[CH]CN(c2ccccc2)C1 + [H] | 99.2 |
| vinyl | C=CN1CCC(C(=O)OC)C1 | C=CN1C[CH]C(C(=O)OC)C1 + [H] | 99.4 |
| methoxycarbonyl | COC(=O)C1CCN(C(=O)OC)C1 | COC(=O)C1[CH]CN(C(=O)OC)C1 + [H] | 99.6 |
| carboxy | COC(=O)C1CCN(C(=O)O)C1 | COC(=O)C1[CH]CN(C(=O)O)C1 + [H] | 99.8 |
| carbamoyl | COC(=O)C1CCN(C(N)=O)C1 | COC(=O)C1[CH]CN(C(N)=O)C1 + [H] | 100.3 |
| cyano | COC(=O)C1CCN(C#N)C1 | COC(=O)C1[CH]CN(C#N)C1 + [H] | 100.4 |